Bond strengths (computed, isolated molecules, 298.15 K, from a machine-learned potential, ±0.5 kcal/mol):

**Sc1ccc2cccc(C3CC3)c2c1**

bond,radicals formed,bond dissociation enthalpy (kcal/mol)
C-H,Sc1ccc2[c]ccc(C3CC3)c2c1 + [H] (hydrogen atom),113.3
C-H,Sc1c[c]c2cccc(C3CC3)c2c1 + [H] (hydrogen atom),113.0
C-H,Sc1[c]cc2cccc(C3CC3)c2c1 + [H] (hydrogen atom),113.0
C-H,Sc1ccc2c[c]cc(C3CC3)c2c1 + [H] (hydrogen atom),112.8
C-H,Sc1[c]c2c(C3CC3)cccc2cc1 + [H] (hydrogen atom),112.8
C-C,Sc1ccc2ccc[c]c2c1 + [CH]1CC1,112.6
C-H,Sc1ccc2cc[c]c(C3CC3)c2c1 + [H] (hydrogen atom),112.6
C-H,Sc1ccc2cccc(C3[CH]C3)c2c1 + [H] (hydrogen atom),108.7
C-H,Sc1ccc2cccc([C]3CC3)c2c1 + [H] (hydrogen atom),95.2
C-S,[SH] (sulfanyl radical) + [c]1ccc2cccc(C3CC3)c2c1,88.0
S-H,[S]c1ccc2cccc(C3CC3)c2c1 + [H] (hydrogen atom),79.4

**Sc1ccc2cccc(Cl)c2c1**

bond,radicals formed,bond dissociation enthalpy (kcal/mol)
C-H,Sc1ccc2cc[c]c(Cl)c2c1 + [H] (hydrogen atom),114.4
C-H,Sc1ccc2[c]ccc(Cl)c2c1 + [H] (hydrogen atom),113.7
C-H,Sc1[c]c2c(Cl)cccc2cc1 + [H] (hydrogen atom),113.7
C-H,Sc1c[c]c2cccc(Cl)c2c1 + [H] (hydrogen atom),113.3
C-H,Sc1[c]cc2cccc(Cl)c2c1 + [H] (hydrogen atom),113.3
C-H,Sc1ccc2c[c]cc(Cl)c2c1 + [H] (hydrogen atom),113.3
C-Cl,Sc1ccc2ccc[c]c2c1 + [Cl] (chlorine atom),97.3
C-S,[SH] (sulfanyl radical) + Clc1cccc2cc[c]cc12,88.2
S-H,[S]c1ccc2cccc(Cl)c2c1 + [H] (hydrogen atom),80.4

**Sc1ccc2cccc(S)c2c1**

bond,radicals formed,bond dissociation enthalpy (kcal/mol)
C-H,Sc1ccc2[c]ccc(S)c2c1 + [H] (hydrogen atom),113.4
C-H,Sc1[c]cc2cccc(S)c2c1 + [H] (hydrogen atom),113.2
C-H,Sc1c[c]c2cccc(S)c2c1 + [H] (hydrogen atom),113.2
C-H,Sc1ccc2c[c]cc(S)c2c1 + [H] (hydrogen atom),113.1
C-H,Sc1ccc2cc[c]c(S)c2c1 + [H] (hydrogen atom),112.5
C-H,Sc1[c]c2c(S)cccc2cc1 + [H] (hydrogen atom),111.9
C-S,[SH] (sulfanyl radical) + Sc1cccc2cc[c]cc12,87.9
C-S,Sc1ccc2ccc[c]c2c1 + [SH] (sulfanyl radical),87.9
S-H,[S]c1ccc2cccc(S)c2c1 + [H] (hydrogen atom),80.0
S-H,[S]c1cccc2ccc(S)cc12 + [H] (hydrogen atom),77.9

**Sc1ccc2ccccc2c1**

bond,radicals formed,bond dissociation enthalpy (kcal/mol)
C-H,Sc1[c]c2ccccc2cc1 + [H] (hydrogen atom),113.3
C-H,Sc1ccc2ccc[c]c2c1 + [H] (hydrogen atom),113.1
C-H,Sc1c[c]c2ccccc2c1 + [H] (hydrogen atom),113.1
C-H,Sc1ccc2[c]cccc2c1 + [H] (hydrogen atom),113.1
C-H,Sc1[c]cc2ccccc2c1 + [H] (hydrogen atom),113.0
C-H,Sc1ccc2c[c]ccc2c1 + [H] (hydrogen atom),113.0
C-H,Sc1ccc2cc[c]cc2c1 + [H] (hydrogen atom),112.7
C-S,[SH] (sulfanyl radical) + [c]1ccc2ccccc2c1,88.0
S-H,[S]c1ccc2ccccc2c1 + [H] (hydrogen atom),79.6